Vibrations, calculated (gas phase, harmonic)

C#C[C@H](C=C)C[C@H](C=C)c1ccc(F)cc1, C15H15F

Vibrational wavenumbers, cm⁻¹: 28, 38, 47, 75, 93, 104, 127, 166, 186, 200, 212, 301, 346, 365, 384, 399, 421, 424, 468, 502, 532, 539, 598, 643, 644, 652, 660, 691, 724, 759, 832, 839, 853, 868, 942, 942, 947, 956, 971, 978, 1017, 1018, 1029, 1035, 1048, 1094, 1102, 1110, 1138, 1178, 1223, 1229, 1265, 1267, 1307, 1313, 1321, 1322, 1326, 1339, 1375, 1390, 1451, 1452, 1460, 1491, 1553, 1643, 1658, 1687, 1691, 2170, 3020, 3038, 3048, 3090, 3135, 3141, 3153, 3153, 3180, 3187, 3214, 3215, 3237, 3242, 3463
Zero-point energy: 6.861 eV
Entropy at 298.15 K (vibrations below 60 cm^-1 counted as 60): 528.7 J/(mol K)
Rotational constants (GHz): 0.686, 0.340, 0.295

C#C[C@H](C=C)C[C@@H](C=C)c1ccc([N+](=O)[O-])cc1, C15H15NO2

Vibrational wavenumbers, cm⁻¹: 29, 35, 40, 60, 77, 80, 107, 120, 152, 173, 186, 228, 253, 282, 294, 334, 391, 397, 418, 432, 511, 529, 544, 552, 585, 620, 639, 649, 657, 681, 703, 714, 767, 789, 844, 854, 871, 875, 941, 949, 956, 984, 991, 996, 999, 1014, 1018, 1029, 1036, 1076, 1120, 1130, 1134, 1158, 1198, 1206, 1223, 1272, 1294, 1323, 1330, 1336, 1342, 1362, 1372, 1386, 1388, 1449, 1450, 1458, 1489, 1532, 1583, 1646, 1654, 1689, 1692, 2170, 3017, 3030, 3039, 3092, 3145, 3148, 3159, 3159, 3185, 3189, 3233, 3233, 3244, 3248, 3458
Zero-point energy: 7.155 eV
Entropy at 298.15 K (vibrations below 60 cm^-1 counted as 60): 565.5 J/(mol K)
Rotational constants (GHz): 0.618, 0.232, 0.201

C#C[C@H](C=C)C[C@H](C=C)c1ccccc1, C15H16

Vibrational wavenumbers, cm⁻¹: 31, 46, 54, 85, 101, 102, 142, 180, 208, 210, 251, 320, 345, 372, 412, 421, 482, 509, 514, 552, 601, 629, 644, 651, 683, 690, 714, 766, 798, 861, 868, 927, 935, 943, 957, 972, 989, 999, 1006, 1018, 1019, 1026, 1041, 1051, 1085, 1100, 1112, 1170, 1174, 1199, 1222, 1226, 1276, 1295, 1314, 1325, 1331, 1339, 1351, 1375, 1391, 1456, 1460, 1488, 1494, 1531, 1632, 1650, 1687, 1692, 2169, 3026, 3038, 3047, 3091, 3141, 3144, 3153, 3157, 3171, 3173, 3186, 3194, 3207, 3237, 3240, 3464
Zero-point energy: 7.088 eV
Entropy at 298.15 K (vibrations below 60 cm^-1 counted as 60): 510.9 J/(mol K)
Rotational constants (GHz): 0.721, 0.448, 0.372

C#C[C@H](C=C)C[C@H](F)C=C, C9H11F

Vibrational wavenumbers, cm⁻¹: 51, 69, 72, 113, 136, 183, 219, 274, 304, 331, 395, 465, 532, 597, 612, 646, 648, 657, 692, 806, 908, 947, 950, 955, 1007, 1012, 1018, 1022, 1040, 1114, 1140, 1151, 1229, 1267, 1311, 1324, 1338, 1371, 1394, 1399, 1449, 1455, 1472, 1693, 1699, 2172, 3036, 3045, 3053, 3103, 3149, 3158, 3160, 3170, 3248, 3257, 3461
Zero-point energy: 4.679 eV
Entropy at 298.15 K (vibrations below 60 cm^-1 counted as 60): 436.2 J/(mol K)
Rotational constants (GHz): 2.495, 0.684, 0.617

C#CC[C@H](C=C)C[C@H](C=C)C(C)(C)C, C14H22

Vibrational wavenumbers, cm⁻¹: 13, 43, 45, 73, 86, 103, 136, 153, 210, 226, 244, 270, 276, 280, 307, 328, 330, 333, 359, 367, 412, 429, 448, 471, 542, 636, 641, 648, 663, 714, 792, 814, 857, 902, 933, 935, 936, 945, 950, 952, 960, 993, 1019, 1028, 1029, 1038, 1042, 1099, 1115, 1132, 1174, 1207, 1244, 1259, 1261, 1272, 1293, 1309, 1320, 1325, 1346, 1357, 1376, 1391, 1403, 1405, 1431, 1461, 1465, 1485, 1486, 1488, 1492, 1494, 1513, 1515, 1525, 1687, 1692, 2170, 3016, 3025, 3028, 3032, 3042, 3047, 3056, 3092, 3094, 3095, 3100, 3103, 3113, 3116, 3118, 3129, 3136, 3138, 3144, 3227, 3232, 3462
Zero-point energy: 8.719 eV
Entropy at 298.15 K (vibrations below 60 cm^-1 counted as 60): 544.1 J/(mol K)
Rotational constants (GHz): 0.853, 0.446, 0.403

C#CC[C@H](C=C)C[C@@H](C=C)C(C)(C)C, C14H22

Vibrational wavenumbers, cm⁻¹: 11, 40, 58, 68, 78, 87, 125, 150, 211, 223, 244, 267, 272, 280, 307, 322, 326, 340, 347, 362, 411, 438, 452, 473, 532, 574, 640, 648, 668, 687, 798, 834, 859, 909, 933, 940, 946, 950, 953, 959, 960, 993, 1022, 1026, 1033, 1036, 1058, 1088, 1114, 1122, 1173, 1220, 1227, 1259, 1272, 1276, 1299, 1310, 1321, 1327, 1345, 1356, 1373, 1387, 1403, 1403, 1430, 1462, 1464, 1481, 1486, 1488, 1492, 1496, 1513, 1515, 1524, 1687, 1692, 2173, 3018, 3024, 3026, 3031, 3032, 3034, 3056, 3081, 3085, 3095, 3099, 3102, 3111, 3115, 3118, 3121, 3131, 3140, 3142, 3228, 3233, 3464
Zero-point energy: 8.711 eV
Entropy at 298.15 K (vibrations below 60 cm^-1 counted as 60): 548.9 J/(mol K)
Rotational constants (GHz): 0.811, 0.445, 0.386